Conformers (computed, gas phase, atoms numbered as in the SMILES, hydrogens last, ±0.1 kcal/mol)

**O/N=C\[C@@]1(Br)OCCC[C@@H]1Br**

conformer  shape                                                                                                                               ΔE (kcal/mol)
1          H12-O1-N2-C3 -179°; N2-C3-C4-Br5 -177°; C3 on C4 equatorial; Br5 on C4 axial; Br11 on C10 equatorial                                0.00
2          H12-O1-N2-C3 177°; N2-C3-C4-Br5 -70°; C3 on C4 equatorial; Br5 on C4 axial; Br11 on C10 equatorial                                  1.37
3          H12-O1-N2-C3 -10°; N2-C3-C4-Br5 -83°; C3 on C4 equatorial; Br5 on C4 axial; Br11 on C10 equatorial; hydrogen bond O1-H···O6 1.83 Å  1.83

**O/N=C\[C@@]1(C(F)(F)F)CCc2nnsc2C[C@@H]1OC(F)(F)F**

conformer  shape                                                                                                 ΔE (kcal/mol)
1          H23-O1-N2-C3 -176°; N2-C3-C4-C5 -177°; C3-C4-C5-F6 -57°; C16-C17-O18-C19 98°; C17-O18-C19-F20 -55°    0.00
2          H23-O1-N2-C3 -176°; N2-C3-C4-C5 -176°; C3-C4-C5-F6 -178°; C16-C17-O18-C19 98°; C17-O18-C19-F20 64°    0.01
3          H23-O1-N2-C3 -177°; N2-C3-C4-C5 -170°; C3-C4-C5-F6 55°; C16-C17-O18-C19 99°; C17-O18-C19-F20 63°      0.24
4          H23-O1-N2-C3 -176°; N2-C3-C4-C5 165°; C3-C4-C5-F6 -171°; C16-C17-O18-C19 105°; C17-O18-C19-F20 -175°  1.42
5          H23-O1-N2-C3 -179°; N2-C3-C4-C5 77°; C3-C4-C5-F6 41°; C16-C17-O18-C19 87°; C17-O18-C19-F20 -61°       1.72

**O/N=C\[C@@]1(C(F)(F)F)CCc2nnsc2C[C@H]1OC(F)(F)F**

conformer  shape                                                                                               ΔE (kcal/mol)
1          H23-O1-N2-C3 179°; N2-C3-C4-C5 -86°; C3-C4-C5-F6 -50°; C16-C17-O18-C19 -101°; C17-O18-C19-F20 177°  0.00
2          H23-O1-N2-C3 -177°; N2-C3-C4-C5 179°; C3-C4-C5-F6 -176°; C16-C17-O18-C19 -96°; C17-O18-C19-F20 60°  0.40
3          H23-O1-N2-C3 178°; N2-C3-C4-C5 78°; C3-C4-C5-F6 57°; C16-C17-O18-C19 -73°; C17-O18-C19-F20 -163°    0.59
4          H23-O1-N2-C3 178°; N2-C3-C4-C5 -84°; C3-C4-C5-F6 70°; C16-C17-O18-C19 -100°; C17-O18-C19-F20 -62°   0.89

**O/N=C/[C@@]1(C(F)(F)F)c2cc(C(F)(F)F)ccc2[C@@H](F)[C@@H]1NO**

conformer  shape                                                                                                 ΔE (kcal/mol)
1          H24-O1-N2-C3 -180°; N2-C3-C4-C5 -135°; C3-C4-C5-F6 -174°; C10-C11-C12-F13 148°; C19-C21-N22-O23 165°  0.00
2          H24-O1-N2-C3 -180°; N2-C3-C4-C5 -135°; C3-C4-C5-F6 -52°; C10-C11-C12-F13 107°; C19-C21-N22-O23 174°   0.78
3          H24-O1-N2-C3 -180°; N2-C3-C4-C5 -125°; C3-C4-C5-F6 64°; C10-C11-C12-F13 -25°; C19-C21-N22-O23 -42°    0.83
4          H24-O1-N2-C3 -179°; N2-C3-C4-C5 -127°; C3-C4-C5-F6 -55°; C10-C11-C12-F13 25°; C19-C21-N22-O23 -42°    0.87
5          H24-O1-N2-C3 -179°; N2-C3-C4-C5 116°; C3-C4-C5-F6 179°; C10-C11-C12-F13 164°; C19-C21-N22-O23 -59°    2.09

**O/N=C/[C@@]1(C(F)(F)F)c2cc(C(F)(F)F)ccc2[C@@H](F)[C@H]1NO**

conformer  shape                                                                                                                               ΔE (kcal/mol)
1          H24-O1-N2-C3 -177°; N2-C3-C4-C5 -133°; C3-C4-C5-F6 65°; C10-C11-C12-F13 91°; C19-C21-N22-O23 48°                                    0.00
2          H24-O1-N2-C3 -178°; N2-C3-C4-C5 -136°; C3-C4-C5-F6 64°; C10-C11-C12-F13 91°; C19-C21-N22-O23 -162°                                  0.19
3          H24-O1-N2-C3 -180°; N2-C3-C4-C5 -128°; C3-C4-C5-F6 60°; C10-C11-C12-F13 89°; C19-C21-N22-O23 176°                                   1.23
4          H24-O1-N2-C3 -179°; N2-C3-C4-C5 129°; C3-C4-C5-F6 -68°; C10-C11-C12-F13 90°; C19-C21-N22-O23 -61°; hydrogen bond N22-H···N2 2.23 Å  1.24
5          H24-O1-N2-C3 -180°; N2-C3-C4-C5 0°; C3-C4-C5-F6 -179°; C10-C11-C12-F13 -173°; C19-C21-N22-O23 -157°                                 1.63

**O/N=C/[C@@]1(C(F)(F)F)c2cc(C(F)(F)F)ccc2[C@H](F)[C@@H]1NO**

conformer  shape                                                                                                 ΔE (kcal/mol)
1          H24-O1-N2-C3 -179°; N2-C3-C4-C5 -134°; C3-C4-C5-F6 -175°; C10-C11-C12-F13 98°; C19-C21-N22-O23 174°   0.00
2          H24-O1-N2-C3 179°; N2-C3-C4-C5 123°; C3-C4-C5-F6 -70°; C10-C11-C12-F13 -160°; C19-C21-N22-O23 -45°    0.53
3          H24-O1-N2-C3 180°; N2-C3-C4-C5 110°; C3-C4-C5-F6 60°; C10-C11-C12-F13 146°; C19-C21-N22-O23 64°       0.60
4          H24-O1-N2-C3 -179°; N2-C3-C4-C5 -129°; C3-C4-C5-F6 -53°; C10-C11-C12-F13 -147°; C19-C21-N22-O23 156°  1.17